Enthalpies of isomers, calculated (gas phase, 298.15 K)

C10H17NO (±0.2 kcal/mol)

isomer: enthalpy above the lowest of these (kcal/mol)
- C=CC/C(=N/CC1CCC1)OC: 4.5
- C=CC/C(=N\CC1CCC1)OC: 0.0

C15H23N3O (±0.3 kcal/mol)

- Cc1c(N/C=N\[C@@H]2CCCO2)cncc1C(C)(C)C: 0.8
- Cc1c(N/C=N/[C@@H]2CCCO2)cncc1C(C)(C)C: 0.0

C7H10N2O3 (±0.5 kcal/mol)

- COCc1cc(C(=O)OC)n[nH]1: 57.9
- O=C[C@@H](O)[C@H](CO)c1ccn[nH]1: 57.8
- COC(=O)c1nc(N(C)C)co1: 56.2
- COC(=O)C/C(=N\CC#N)OC: 55.2
- CN(C)CC(=O)OC(=O)CC#N: 47.1
- COC(=O)c1cc(CCO)n[nH]1: 43.1
- CC(=O)N[C@@H]1CC(=O)N(C=O)C1: 11.6
- CC(=O)N[C@@H]1C(=O)NC(=O)[C@@H]1C: 0.0

C16H16O2 (±0.3 kcal/mol)

- C1=C[C@@H](c2ccco2)[C@@H](Oc2ccccc2)CC1: 1.5
- C1=C[C@@H](c2ccco2)[C@H](Oc2ccccc2)CC1: 0.0

C4H10ClNO2 (±0.4 kcal/mol)

- COC[C@@](N)(O)CCl: 11.3
- CN(C)CC(O)(O)Cl: 7.2
- N[C@@](O)(CCl)CCO: 0.0

C5H10N2O3S (±0.2 kcal/mol)

- C/N=C(/CC(N)=O)S(C)(=O)=O: 4.5
- C/N=C(\CC(N)=O)S(C)(=O)=O: 0.0